Calculated conformers of C=C(/C=C\P(C)C)CO (gas phase, atoms numbered as in the SMILES, hydrogens last, machine-learned potential, ±0.4 kJ/mol)

conformer	shape	ΔE (kJ/mol)
1	C1-C2-C3-C4 -178°; C3-C4-P5-C6 108°; C1-C2-C8-O9 -109°; C2-C8-O9-H22 -89°	0.0
2	C1-C2-C3-C4 174°; C3-C4-P5-C6 128°; C1-C2-C8-O9 5°; C2-C8-O9-H22 66°	8.6
3	C1-C2-C3-C4 48°; C3-C4-P5-C6 60°; C1-C2-C8-O9 -116°; C2-C8-O9-H22 -50°	13.5